Distorted molecules, calculated positions (Å) and forces (eV/Å, ±0.009). Atoms in the order of the SMILES, hydrogens last

[N-]=[N+]=NCCC(N)=O

Energy above the relaxed shape: 2.24 eV

atom x y z Fx Fy Fz
N1 -0.61 -2.90 1.53 -1.85 2.59 -1.30
N2 -1.11 -1.97 1.03 1.31 0.14 -0.44
N3 -1.63 -0.91 0.55 0.67 -1.91 1.39
C4 -1.09 -0.32 -0.78 -2.09 -8.91 -0.08
C5 -0.27 0.76 -0.51 5.94 -0.57 -4.48
C6 1.16 0.30 0.05 -3.64 0.32 -0.04
N7 1.75 1.23 0.78 -6.43 5.57 -2.15
O8 1.55 -0.82 -0.10 0.72 -0.81 -0.41
H9 -0.60 -1.32 -1.32 -0.70 2.97 1.09
H10 -2.06 -0.24 -1.26 0.22 1.06 -0.55
H11 -0.82 1.44 -0.05 -1.61 3.59 2.42
H12 0.00 1.07 -1.59 -0.32 0.46 1.58
H13 1.25 2.23 0.88 2.10 -3.44 -0.11
H14 2.53 0.98 1.17 5.68 -1.07 3.07

Bond to hydrogen, length, relaxed length, force on H away from its neighbour:
C4–H9 1.24 1.09 -3.15
C4–H10 1.09 1.08 0.12
C5–H11 0.99 1.09 4.49
C5–H12 1.16 1.09 -1.43
N7–H13 1.12 1.00 -4.01
N7–H14 0.91 1.00 6.50

C=CC(=O)CCC(=O)C1CC1

Energy above the relaxed shape: 1.19 eV

atom x y z Fx Fy Fz
C1 3.38 0.95 -2.08 2.45 1.88 2.80
C2 3.12 0.95 -0.75 0.39 -0.10 0.38
C3 2.04 0.17 -0.11 -1.22 -0.92 -2.65
O4 1.83 0.09 1.06 0.49 0.48 1.80
C5 1.13 -0.65 -1.07 1.29 -1.91 2.44
C6 -0.07 -1.19 -0.30 0.90 -1.67 1.74
C7 -1.01 -0.07 0.15 -0.93 -3.37 0.11
O8 -0.87 1.02 -0.31 -0.37 1.87 0.02
C9 -2.19 -0.56 1.03 2.55 5.11 -1.03
C10 -2.47 0.52 2.09 -1.59 -2.19 3.16
C11 -3.41 0.29 1.01 -1.36 -1.00 -1.53
H12 2.89 0.38 -2.77 -1.07 -0.85 -1.34
H13 4.29 1.55 -2.33 -1.06 -0.67 -0.33
H14 3.75 1.44 0.02 -0.25 0.08 -0.87
H15 1.80 -1.47 -1.48 -0.92 0.68 0.21
H16 0.74 -0.06 -1.81 -0.50 1.55 -2.18
H17 0.25 -1.80 0.65 -0.49 1.15 -1.72
H18 -0.64 -1.91 -0.91 0.05 0.34 0.13
H19 -2.24 -1.49 1.36 0.08 -3.60 0.88
H20 -2.81 0.13 3.14 0.84 0.83 -2.23
H21 -1.91 1.40 2.12 0.89 1.06 -0.21
H22 -4.28 -0.38 1.17 0.19 1.05 0.03
H23 -3.42 0.93 0.14 -0.35 0.21 0.37

Bond to hydrogen, length, relaxed length, force on H away from its neighbour:
C1–H12 1.02 1.08 1.89
C1–H13 1.12 1.08 -1.15
C2–H14 1.11 1.08 -0.71
C5–H15 1.14 1.09 -1.11
C5–H16 1.02 1.09 2.66
C6–H17 1.17 1.09 -2.12
C6–H18 1.10 1.10 -0.32
C9–H19 0.99 1.08 3.68
C10–H20 1.17 1.09 -2.52
C10–H21 1.04 1.07 1.37
C11–H22 1.11 1.08 -0.78
C11–H23 1.08 1.08 -0.17

CC(=O)N/C=C/[C@@H]1C[C@H]1Br

Energy above the relaxed shape: 0.24 eV

atom x y z Fx Fy Fz
C1 0.43 3.81 -0.90 -1.65 -1.08 0.37
C2 -0.16 2.58 -0.20 1.15 0.18 -0.12
O3 -0.81 2.71 0.81 -0.34 -0.35 -0.06
N4 0.22 1.34 -0.73 -1.18 1.77 1.15
C5 -0.25 0.17 -0.17 1.26 -0.66 -1.14
C6 0.11 -1.02 -0.63 0.01 -0.24 -0.70
C7 -0.34 -2.30 -0.05 0.10 -0.85 -0.56
C8 -0.77 -2.39 1.36 -0.89 -0.40 1.03
C9 0.55 -3.00 0.98 -1.34 0.69 -0.42
Br10 0.74 -4.87 0.91 0.05 -0.38 0.04
H11 1.10 3.55 -1.67 0.93 -0.24 -0.91
H12 -0.43 4.31 -1.34 0.08 0.33 0.04
H13 0.90 4.41 -0.15 0.27 0.52 0.42
H14 0.80 1.38 -1.52 0.54 -0.38 -0.82
H15 -0.85 0.33 0.67 -0.79 0.16 1.02
H16 0.71 -1.10 -1.56 -0.24 0.12 0.60
H17 -0.85 -3.00 -0.71 0.27 0.40 0.15
H18 -0.81 -1.50 1.98 0.37 -0.13 -0.06
H19 -1.58 -3.08 1.61 0.38 0.21 -0.28
H20 1.41 -2.48 1.28 1.01 0.33 0.27

Bond to hydrogen, length, relaxed length, force on H away from its neighbour:
C1–H11 1.05 1.08 1.32
C1–H12 1.09 1.09 0.07
C1–H13 1.07 1.09 0.71
N4–H14 0.98 1.00 0.96
C5–H15 1.04 1.07 1.30
C6–H16 1.11 1.09 -0.64
C7–H17 1.09 1.08 -0.47
C8–H18 1.09 1.07 -0.15
C8–H19 1.09 1.09 -0.48
C9–H20 1.05 1.08 1.07